**Vibrations (calculated, gas phase, harmonic)**

**NC/C=C/C=C/C=C\Cc1ccccc1, C14H17N**

Harmonic vibrations (cm^-1): 12, 20, 40, 58, 83, 109, 140, 164, 215, 238, 249, 285, 308, 364, 383, 411, 455, 474, 502, 521, 592, 628, 632, 710, 750, 756, 815, 844, 860, 863, 882, 909, 923, 935, 952, 988, 991, 1003, 1006, 1019, 1022, 1050, 1073, 1086, 1099, 1133, 1148, 1172, 1187, 1200, 1216, 1223, 1252, 1281, 1305, 1322, 1328, 1334, 1339, 1365, 1378, 1391, 1445, 1484, 1491, 1494, 1532, 1631, 1634, 1653, 1664, 1687, 1693, 3044, 3045, 3089, 3092, 3128, 3134, 3143, 3144, 3161, 3166, 3169, 3171, 3185, 3195, 3206, 3495, 3581
Zero-point energy: 721 kJ/mol
Entropy at 298.15 K (vibrations below 60 cm^-1 counted as 60): 521.1 J/(mol K)
Rotational constants (GHz): 1.561, 0.163, 0.154

**NC/C=C/C=C\C=C/Cc1ccccc1, C14H17N**

Harmonic vibrations (cm^-1): 13, 19, 30, 45, 94, 117, 136, 167, 188, 230, 262, 291, 341, 357, 411, 439, 449, 477, 503, 544, 598, 628, 687, 710, 742, 754, 802, 835, 845, 860, 868, 921, 930, 940, 965, 970, 988, 997, 1005, 1012, 1018, 1038, 1050, 1080, 1101, 1137, 1160, 1172, 1180, 1200, 1216, 1224, 1251, 1271, 1292, 1308, 1324, 1338, 1342, 1366, 1401, 1420, 1478, 1485, 1493, 1510, 1532, 1618, 1633, 1652, 1656, 1684, 1697, 2992, 3045, 3056, 3091, 3149, 3150, 3154, 3162, 3170, 3171, 3178, 3185, 3185, 3194, 3206, 3504, 3593
Zero-point energy: 722 kJ/mol
Entropy at 298.15 K (vibrations below 60 cm^-1 counted as 60): 517.5 J/(mol K)
Rotational constants (GHz): 2.090, 0.160, 0.154

**NC/C=C/C=C\C=C\Cc1ccccc1, C14H17N**

Harmonic vibrations (cm^-1): 22, 28, 35, 49, 89, 107, 155, 177, 178, 220, 254, 278, 306, 335, 410, 413, 434, 481, 505, 512, 629, 645, 656, 712, 749, 770, 821, 824, 849, 860, 868, 905, 931, 954, 962, 987, 996, 1004, 1006, 1015, 1021, 1043, 1050, 1077, 1093, 1099, 1152, 1171, 1197, 1198, 1200, 1232, 1248, 1286, 1303, 1320, 1334, 1352, 1362, 1368, 1374, 1391, 1452, 1482, 1488, 1494, 1534, 1626, 1633, 1655, 1664, 1691, 1696, 3021, 3043, 3055, 3088, 3127, 3135, 3145, 3155, 3166, 3171, 3172, 3182, 3186, 3195, 3207, 3495, 3581
Zero-point energy: 721 kJ/mol
Entropy at 298.15 K (vibrations below 60 cm^-1 counted as 60): 520.5 J/(mol K)
Rotational constants (GHz): 0.724, 0.291, 0.228

**NC/C=C/C=C/C=C\Cl, C7H10ClN**

Harmonic vibrations (cm^-1): 40, 67, 92, 112, 161, 215, 260, 271, 316, 374, 464, 498, 524, 646, 727, 780, 814, 854, 892, 933, 934, 970, 1022, 1044, 1111, 1143, 1163, 1185, 1216, 1254, 1302, 1316, 1327, 1349, 1383, 1425, 1511, 1616, 1657, 1674, 1700, 2994, 3057, 3139, 3146, 3155, 3164, 3176, 3232, 3503, 3593
Zero-point energy: 410 kJ/mol
Entropy at 298.15 K (vibrations below 60 cm^-1 counted as 60): 425.1 J/(mol K)
Rotational constants (GHz): 5.211, 0.339, 0.324

**NC/C=C/C=C\C=C/Cl, C7H10ClN**

Harmonic vibrations (cm^-1): 39, 71, 75, 149, 167, 201, 241, 266, 345, 350, 509, 518, 620, 699, 721, 770, 785, 837, 867, 938, 940, 982, 1004, 1019, 1037, 1126, 1150, 1181, 1226, 1263, 1288, 1332, 1334, 1363, 1431, 1453, 1503, 1602, 1656, 1666, 1698, 2973, 3044, 3144, 3155, 3180, 3191, 3197, 3233, 3505, 3595
Zero-point energy: 411 kJ/mol
Entropy at 298.15 K (vibrations below 60 cm^-1 counted as 60): 422.7 J/(mol K)
Rotational constants (GHz): 4.763, 0.394, 0.365

**NC/C=C/C=C\C=C\Cl, C7H10ClN**

Harmonic vibrations (cm^-1): 42, 72, 107, 117, 171, 184, 226, 275, 292, 384, 430, 467, 511, 645, 758, 822, 839, 863, 871, 934, 943, 981, 1011, 1023, 1066, 1140, 1164, 1185, 1236, 1258, 1284, 1311, 1329, 1351, 1417, 1450, 1511, 1608, 1657, 1666, 1699, 2992, 3055, 3151, 3153, 3161, 3174, 3196, 3210, 3505, 3595
Zero-point energy: 410 kJ/mol
Entropy at 298.15 K (vibrations below 60 cm^-1 counted as 60): 427.0 J/(mol K)
Rotational constants (GHz): 3.481, 0.362, 0.334